Computed reaction enthalpies from bond strengths (gas phase, 298.15 K, bond dissociation enthalpies in kJ/mol, machine-learned potential, ±2 kJ/mol)

CC(=O)OCC=COS(C)(=O)=O + hydrogen ([H][H]) → CC=COS(C)(=O)=O + acetic acid (CC(=O)O)
Broken: C-O in CC(=O)OCC=COS(C)(=O)=O 316.5, H-H in hydrogen ([H][H]) 435.4
Formed: C-H in CC=COS(C)(=O)=O 367.7, O-H in acetic acid (CC(=O)O) 457.3
ΔH = 751.9 - 825.0 = -73.1 kJ/mol